Proton affinities, calculated (isolated molecules, 298.15 K, ±1.9 kJ/mol)

CSc1cc(Cl)no1:

{"ion_formed": "CSc1cc(Cl)[nH+]o1", "atom": "N", "proton_affinity_kj_per_mol": 861}
{"ion_formed": "C[SH+]c1cc(Cl)no1", "atom": "S", "proton_affinity_kj_per_mol": 762}

CC(=O)c1cnno1:

{"ion_formed": "CC(=O)c1c[nH+]no1", "atom": "N", "proton_affinity_kj_per_mol": 791}
{"ion_formed": "CC(=O)c1cn[nH+]o1", "atom": "N", "proton_affinity_kj_per_mol": 760}

CC(=O)Oc1cc(C)cc(CO)c1:

{"ion_formed": "CC(=[OH+])Oc1cc(C)cc(CO)c1", "atom": "O", "proton_affinity_kj_per_mol": 859}
{"ion_formed": "CC(=O)Oc1cc(C)cc(C[OH2+])c1", "atom": "O", "proton_affinity_kj_per_mol": 814}
{"ion_formed": "CC(=O)[OH+]c1cc(C)cc(CO)c1", "atom": "O", "proton_affinity_kj_per_mol": 778}